## Computed bonds broken and formed (isolated molecules, 298.15 K, bond dissociation enthalpies in kcal/mol, ±0.5 kcal/mol)

CN(C)c1ccnc(Br)n1 + Cl -> CN(C)c1ccnc(Cl)n1 + Br
Broken: C-Br in CN(C)c1ccnc(Br)n1 77.9, Cl-H in Cl 103.0
Formed: C-Cl in CN(C)c1ccnc(Cl)n1 93.5, Br-H in Br 87.2
ΔH = 180.9 - 180.7 = 0.2 kcal/mol

N#CCOc1ccccc1 + ClCl -> N#CCOc1cccc(Cl)c1 + Cl
Broken: C-H in N#CCOc1ccccc1 112.9, Cl-Cl in ClCl 57.8
Formed: C-Cl in N#CCOc1cccc(Cl)c1 96.6, H-Cl in Cl 103.0
ΔH = 170.7 - 199.6 = -28.9 kcal/mol